## Computed enthalpies of isomers of C15H19F2NO4S2 (gas phase, 298.15 K, ±1.4 kJ/mol)

| isomer | relative enthalpy (kJ/mol) |
| --- | --- |
| COC(=O)[C@@]1(S)CC[C@@H](COc2ccc(NO)cc2C(F)F)SC1 | 0.0 |
| COC(=O)[C@@]1(S)CC[C@H](COc2ccc(NO)cc2C(F)F)SC1 | 6.8 |